Geometry (calculated, gas phase, Å, at the energy minimum):

**Cc1nc(C(N)=O)n(CN)c1C[C@@H]1CC[C@H](S)C1, C12H20N4OS**

38
Cc1nc(C(N)=O)n(CN)c1C[C@@H]1CC[C@H](S)C1
C -3.7123 -0.8823 1.0486
C -1.6020 0.2603 1.2353
C -2.9660 -1.0210 -0.2973
H -0.6522 0.3979 1.7495
H -1.4418 0.9938 -1.4535
H 5.9744 0.5706 -0.2426
C 0.5495 0.5345 -0.9695
N 1.6210 -0.3341 -0.9498
H 4.7244 1.7994 -0.3077
N 2.4201 1.6944 -0.5091
H -0.9123 -0.5411 -2.0964
N 1.7634 -2.6118 -0.0256
S -3.2342 0.3566 3.5441
C 1.5682 -1.7890 -1.1816
H 1.1349 -2.3593 0.7237
H 2.3353 -2.0334 -1.9087
C 0.3529 3.0824 -0.5605
H 0.8967 3.8640 -1.0873
H -0.9268 -1.4917 0.2201
H 0.5923 -1.9854 -1.6168
H -0.6529 3.0265 -0.9725
H -2.1645 -1.3973 2.4669
C 1.0674 1.7817 -0.6910
H -4.2384 -1.7868 1.3460
N 5.0200 0.8419 -0.3821
C 2.7191 0.4183 -0.6683
H -4.4525 -0.0837 0.9932
H 2.7183 -2.5101 0.2932
C -1.5079 -0.5969 -0.0254
C -2.6322 -0.4939 2.0672
H -3.4061 -0.3590 -1.0449
H -3.0166 -2.0318 -0.6987
C 4.0902 -0.1188 -0.5485
C -0.8558 0.1039 -1.2158
H -1.9936 1.2513 0.9811
H -3.7964 1.3851 2.8969
H 0.2718 3.3806 0.4851
O 4.3446 -1.3160 -0.5972

Rotational constants (GHz): 0.643, 0.191, 0.179

**Cc1nc([C@@H](O)C2CCCCC2)c2[nH]cnc2c1C(F)F, C15H19F2N3O**

40
Cc1nc([C@@H](O)C2CCCCC2)c2[nH]cnc2c1C(F)F
H -1.0550 1.4883 -3.6823
O 1.4278 -2.1047 0.3574
F 0.8360 4.6580 -2.0147
N 0.1052 0.4745 -1.7493
C 0.8518 -0.1456 -0.8404
C -1.4903 -2.8068 0.6809
H -0.7930 -3.3408 1.3386
H -1.6372 -0.9204 -0.3162
H 0.0049 2.8921 -3.9351
C -0.9383 -1.4184 0.3639
H -2.8755 0.0468 1.7189
C 0.4149 1.7175 -2.1752
H 4.6378 1.2020 1.3339
C -2.1672 -0.4928 2.3544
H -3.5639 -2.2550 0.7178
C 1.5177 2.4234 -1.6945
C 3.7822 1.2122 0.6793
C -0.8237 -0.5825 1.6365
C 2.3134 1.7819 -0.7449
H 1.1497 -2.9934 0.5861
F 2.2445 3.8168 -3.4542
C -2.8369 -2.7159 1.3926
C -2.7257 -1.8779 2.6616
H -3.2076 -3.7149 1.6258
H 2.7211 4.1970 -1.5598
C 0.3792 -1.5069 -0.4101
H -1.2523 2.9492 -2.7089
N 2.9379 0.1509 0.5987
H -1.5821 -3.3906 -0.2384
H -2.0628 0.0861 3.2730
N 3.4557 2.2166 -0.0982
C 1.9730 0.4899 -0.3237
H -0.0852 -1.0412 2.3009
C -0.5234 2.2993 -3.1932
H -2.0609 -2.3849 3.3678
H -3.6993 -1.7956 3.1462
C 1.8891 3.8009 -2.1365
H -0.4597 0.4183 1.3951
H 0.2068 -2.0956 -1.3164
H 2.9913 -0.7382 1.0624

Rotational constants (GHz): 0.553, 0.178, 0.157

**Cc1nc([C@@H](O)CCC[C@@H]2CCC[C@H]3CCS[C@H]3C2)no1, C16H26N2O2S**

47
Cc1nc([C@@H](O)CCC[C@@H]2CCC[C@H]3CCS[C@H]3C2)no1
N 2.1296 -3.7063 2.6640
C -1.8434 0.6572 -0.7265
C -0.0718 2.8310 -2.3240
C 1.4237 3.1446 -2.3644
C 0.3967 -2.8117 1.0953
H -0.2781 2.8751 -0.1594
C -1.5610 -1.8224 -0.1391
C 1.4228 -2.6276 2.1734
H -0.0195 -0.7431 0.9296
H -2.6986 4.0030 -0.4662
H 2.0210 2.4465 -0.3905
C 2.1184 2.1552 -1.4348
H -2.1295 -2.7430 -0.0059
S 1.2722 0.5676 -1.7071
C -0.1631 1.3191 -2.5778
H -2.6129 3.2719 -2.0451
C -0.7237 3.3475 -1.0385
H -3.3188 -0.8845 -0.9708
O -0.3095 -4.0189 1.3245
H -0.5714 3.3354 -3.1579
H -0.4795 4.4102 -0.9710
H 0.3326 -4.6804 1.5999
C 3.9206 -3.7855 4.4097
H -3.7484 1.6580 -0.7517
H -0.9881 -1.9441 -1.0635
H 4.9113 -3.3964 4.1839
C 2.9099 -3.1493 3.5346
H -2.2716 1.0028 -2.8197
H 0.0116 1.1598 -3.6434
H 1.6284 4.1755 -2.0701
H -2.9968 -0.4678 0.6997
C -2.2457 3.1792 -1.0195
C -0.5905 -1.6671 1.0244
H 3.9062 -4.8574 4.2461
O 2.7507 -1.8270 3.6232
N 1.7419 -1.4843 2.7042
C -2.5162 -0.6382 -0.2689
H 3.7019 -3.5716 5.4536
H 0.9389 -2.8730 0.1425
H -1.3467 -0.4446 -2.5158
H 3.1740 2.0402 -1.6677
C -2.7285 1.8606 -0.4105
H -2.7824 1.9623 0.6765
H -1.1375 -1.6235 1.9690
C -1.4592 0.5971 -2.2073
H -0.9180 0.7662 -0.1578
H 1.7977 3.0016 -3.3797

Rotational constants (GHz): 0.468, 0.139, 0.122

**Cc1nc([C@@H](O)CCC[C@H]2CCC[C@@H]3CCS[C@H]3C2)no1, C16H26N2O2S**

47
Cc1nc([C@@H](O)CCC[C@H]2CCC[C@@H]3CCS[C@H]3C2)no1
H -1.4915 2.0334 -0.1157
C 1.5966 -2.5897 -2.2302
O 1.1468 3.7089 1.7429
C -0.2420 3.9095 1.5564
C -1.0073 2.8242 2.2543
H 1.2748 2.7925 2.0086
H -1.3705 -0.0183 -0.3555
C 0.5323 1.8905 -0.8675
H 2.3491 -0.2351 -1.1398
H -0.4942 4.8631 2.0210
H 1.4045 -4.6540 -0.2908
H -1.6219 -1.1225 2.6512
C -1.4114 0.9397 3.0438
H -2.2102 -0.6120 4.2443
O -2.5461 1.6373 3.1020
H -0.0034 -4.6026 -1.3585
H -1.5956 4.5044 0.0290
H 2.4388 -1.2172 -3.6324
H 0.7031 -1.1195 -3.5300
C -0.4467 -4.0299 0.6611
C 1.6075 -1.2278 -2.9260
C 0.3530 0.5148 -1.5175
H -1.2204 2.8438 -1.6339
C -0.7718 2.6520 -0.6555
C 0.4950 -4.0985 -0.5272
H -0.9866 -4.9580 0.8333
C 0.8062 -2.6592 -0.9245
C -1.4301 -0.4670 3.5025
H 1.0532 1.7530 0.0814
C 1.7071 -0.0142 -1.9993
H 2.1973 0.7974 -2.5407
H 1.4067 -2.2176 -0.1213
C -0.5153 -1.8799 -0.9542
H 1.1911 2.5006 -1.4917
N -0.4225 1.6117 2.5379
H 1.1939 -3.3334 -2.9233
C -0.6355 3.9860 0.0747
H -0.4623 -0.7206 3.9245
H 0.0853 -3.7571 1.5721
H 2.6233 -2.8962 -2.0159
C -0.3718 -0.4178 -0.5412
H 0.1490 -0.3938 0.4225
S -1.6417 -2.7333 0.2239
H 0.1039 4.6224 -0.4152
H -0.9769 -1.9550 -1.9416
H -0.2772 0.6355 -2.4084
N -2.2656 2.9094 2.5702

Rotational constants (GHz): 0.409, 0.192, 0.145